# Electron affinities of radicals, calculated (gas phase, 298.15 K, machine-learned potential, ±0.5 kcal/mol)

radical: anion; electron affinity (kcal/mol)
[O]CCC1CCC(C(F)F)CC1: [O-]CCC1CCC(C(F)F)CC1; 47.8
CCN=C[CH]C(N)=O: CCN=C[CH-]C(N)=O; 49.6
CC(=O)CNC(=O)[C](N)C#N: CC(=O)CNC(=O)[C-](N)C#N; 50.2
CC(=O)[CH]NC(=O)C(N)C#N: CC(=O)[CH-]NC(=O)C(N)C#N; 50.6
CNC(=O)O[CH]S(C)(=O)=O: CNC(=O)O[CH-]S(C)(=O)=O; 50.9
CN(C)c1cccc2ccc([O])cc12: CN(C)c1cccc2ccc([O-])cc12; 53.5
[CH2]S(=O)(=O)COC(=O)NC: [CH2-]S(=O)(=O)COC(=O)NC; 56.3
N#Cc1ccc(CC([NH])(O)C(F)F)cc1: N#Cc1ccc(CC([NH-])(O)C(F)F)cc1; 56.5
CSc1ccc2c(c1)[N]C=C2C(C)(C)C: CSc1ccc2c(C(C)(C)C)c[n-]c2c1; 57.7
CC(=O)CNC(=O)C([NH])C#N: CC(=O)CNC(=O)C([NH-])C#N; 59.0
[CH2]C(=O)Oc1ccnc(C(N)=O)c1: [CH2-]C(=O)Oc1ccnc(C(N)=O)c1; 60.4
[CH2]C(=O)CNC(=O)C(N)C#N: [CH2-]C(=O)CNC(=O)C(N)C#N; 61.2
CCN=CCC([NH])=O: CCN=CCC([NH-])=O; 70.3
CC(=O)Oc1ccnc(C([NH])=O)c1: CC(=O)Oc1ccnc(C([NH-])=O)c1; 70.8
[C]#CCC=NCF: [C-]#CCC=NCF; 73.0
N#Cc1ccc(CC(N)([O])C(F)F)cc1: N#Cc1ccc(CC(N)([O-])C(F)F)cc1; 73.7
C[N]C(=O)OCS(C)(=O)=O: C[N-]C(=O)OCS(C)(=O)=O; 77.5
CC(=O)C[N]C(=O)C(N)C#N: CC(=O)C[N-]C(=O)C(N)C#N; 88.4